## Computed electron affinities of radicals (gas phase, 298.15 K, from a machine-learned potential, ±0.5 kcal/mol)

radical: anion; electron affinity (kcal/mol)
Cc1ccc(C=CC(=O)C[CH]C#N)cc1: Cc1ccc(C=CC(=O)C[CH-]C#N)cc1; 43.4
Cc1ccc(C=CC(=O)[CH]C2CC2)cc1: Cc1ccc(C=CC(=O)[CH-]C2CC2)cc1; 44.4
Cc1ccc([CH]C(=O)C=CC(C)(C)C)cc1: Cc1ccc([CH-]C(=O)C=CC(C)(C)C)cc1; 49.1
CS[CH]C(=O)C=CCCl: CS[CH-]C(=O)C=CCCl; 51.4
N#C[CH]CC(=O)C=CC=O: N#C[CH-]CC(=O)C=CC=O; 57.2
Cc1ccc(C=CC(=O)[CH]CC#N)cc1: Cc1ccc(C=CC(=O)[CH-]CC#N)cc1; 60.0
N#CC[CH]C(=O)C=CC=O: N#CC[CH-]C(=O)C=CC=O; 70.9
N#C[CH]C(=O)C=CO: N#C[CH-]C(=O)C=CO; 73.6
N#C[CH]C=CC(=O)C[N+](=O)[O-]: N#C[CH-]C=CC(=O)C[N+](=O)[O-]; 74.0
N#CC=CC(=O)[CH]C(F)F: N#CC=CC(=O)[CH-]C(F)F; 77.7
N#CCC(=O)C=C[O]: N#CCC(=O)C=C[O-]; 78.7